## Computed conformers of NC[C@@H]1C[C@H]([C@H](O)Oc2ccccc2CO)C1 (gas phase, atoms numbered as in the SMILES, hydrogens last, from a machine-learned potential, ±0.1 kcal/mol)

| conformer | shape | ΔE (kcal/mol) |
| --- | --- | --- |
| 1 | H18-N1-C2-C3 85°; N1-C2-C3-C4 63°; C4-C5-C6-O7 78°; C5-C6-O7-H27 -57°; C5-C6-O8-C9 -162°; hydrogen bond O16-H···N1 2.01 Å | 0.00 |
| 2 | H18-N1-C2-C3 56°; N1-C2-C3-C4 172°; C4-C5-C6-O7 73°; C5-C6-O7-H27 -53°; C5-C6-O8-C9 -167° | 2.50 |
| 3 | H18-N1-C2-C3 67°; N1-C2-C3-C4 172°; C4-C5-C6-O7 68°; C5-C6-O7-H27 164°; C5-C6-O8-C9 -175°; hydrogen bond O16-H···O7 2.02 Å | 2.52 |
| 4 | H18-N1-C2-C3 176°; N1-C2-C3-C4 -66°; C4-C5-C6-O7 -171°; C5-C6-O7-H27 -53°; C5-C6-O8-C9 -157° | 2.58 |
| 5 | H18-N1-C2-C3 57°; N1-C2-C3-C4 -67°; C4-C5-C6-O7 69°; C5-C6-O7-H27 -53°; C5-C6-O8-C9 -162° | 3.68 |